Relaxed molecules: computed positions (Å); atoms in the order of the SMILES, hydrogens last

N[C@H]1N[C@H]1F:

atom x y z
N1 -0.98 -0.85 0.83
C2 -0.48 -0.09 -0.25
N3 0.30 1.15 0.03
C4 0.96 -0.01 -0.50
F5 1.79 -0.62 0.38
H6 -0.25 -0.99 1.52
H7 -1.75 -0.39 1.28
H8 -1.14 -0.07 -1.11
H9 0.18 1.87 -0.68
H10 1.38 0.00 -1.49

O=C(CF)OCc1ccc(Cl)cc1:

atom x y z
O1 -1.88 -1.02 1.50
C2 -1.93 -1.34 0.35
C3 -3.19 -1.44 -0.48
F4 -4.29 -1.17 0.29
O5 -0.88 -1.67 -0.42
C6 0.42 -1.56 0.22
C7 0.95 -0.16 0.12
C8 1.65 0.24 -1.02
C9 2.13 1.53 -1.14
C10 1.90 2.43 -0.11
Cl11 2.50 4.05 -0.24
C12 1.21 2.06 1.04
C13 0.73 0.76 1.14
H14 -3.13 -0.72 -1.30
H15 -3.28 -2.44 -0.89
H16 0.33 -1.88 1.25
H17 1.04 -2.26 -0.33
H18 1.83 -0.47 -1.81
H19 2.68 1.85 -2.01
H20 1.04 2.78 1.82
H21 0.17 0.46 2.02